# Vibrations (computed, gas phase, harmonic)

## O=C(Oc1nnc2c(n1)C[C@@H]1CC[C@H]21)c1ccccc1, C15H13N3O2

Vibrational wavenumbers, cm⁻¹: 20, 28, 33, 57, 96, 113, 164, 167, 194, 222, 307, 315, 360, 410, 421, 429, 446, 453, 534, 545, 593, 612, 624, 668, 695, 701, 714, 716, 764, 773, 794, 807, 812, 867, 874, 890, 900, 959, 959, 968, 981, 992, 1001, 1015, 1018, 1044, 1046, 1062, 1072, 1100, 1110, 1124, 1163, 1176, 1184, 1196, 1206, 1232, 1255, 1264, 1272, 1280, 1295, 1303, 1330, 1337, 1344, 1351, 1408, 1414, 1471, 1486, 1487, 1505, 1531, 1583, 1608, 1634, 1652, 1803, 3047, 3062, 3075, 3096, 3104, 3115, 3127, 3140, 3186, 3198, 3206, 3215, 3224
Zero-point energy: 677 kJ/mol
Entropy at 298.15 K (vibrations below 60 cm^-1 counted as 60): 526.6 J/(mol K)
Rotational constants (GHz): 1.250, 0.144, 0.141

## N[C@@H](NO)Oc1nnoc1F, C3H5FN4O3

Vibrational wavenumbers, cm⁻¹: 50, 71, 122, 179, 245, 277, 302, 366, 369, 428, 470, 494, 570, 600, 653, 673, 682, 716, 779, 809, 855, 928, 989, 1074, 1102, 1168, 1214, 1260, 1277, 1380, 1398, 1428, 1434, 1469, 1510, 1653, 1732, 3105, 3531, 3542, 3636, 3761
Zero-point energy: 289 kJ/mol
Entropy at 298.15 K (vibrations below 60 cm^-1 counted as 60): 409.5 J/(mol K)
Rotational constants (GHz): 1.786, 0.937, 0.685

## NC[C@@H]1CC[C@H]1c1cccs1, C9H13NS

Vibrational wavenumbers, cm⁻¹: 23, 65, 89, 132, 175, 198, 260, 324, 342, 364, 442, 521, 577, 593, 642, 684, 706, 760, 809, 841, 853, 868, 887, 900, 913, 941, 957, 1010, 1059, 1068, 1079, 1099, 1130, 1134, 1169, 1221, 1229, 1245, 1252, 1259, 1271, 1286, 1330, 1358, 1393, 1399, 1414, 1487, 1488, 1497, 1509, 1578, 1667, 3023, 3029, 3040, 3058, 3064, 3074, 3120, 3132, 3204, 3224, 3256, 3490, 3571
Zero-point energy: 537 kJ/mol
Entropy at 298.15 K (vibrations below 60 cm^-1 counted as 60): 430.8 J/(mol K)
Rotational constants (GHz): 1.559, 0.681, 0.582

## CC(C)OCCc1ccc(N(C)C)c(OC(F)(F)F)c1Cl, C14H19ClF3NO2

Vibrational wavenumbers, cm⁻¹: 4, 21, 27, 31, 44, 61, 77, 93, 113, 136, 145, 181, 199, 211, 225, 239, 250, 259, 290, 303, 315, 326, 350, 364, 394, 407, 430, 436, 458, 483, 491, 517, 528, 559, 587, 621, 647, 675, 690, 743, 789, 817, 830, 835, 885, 895, 932, 949, 958, 971, 988, 997, 1033, 1081, 1094, 1124, 1140, 1163, 1164, 1176, 1180, 1188, 1208, 1222, 1228, 1234, 1252, 1267, 1276, 1281, 1290, 1316, 1368, 1370, 1373, 1378, 1408, 1418, 1434, 1447, 1457, 1474, 1483, 1488, 1492, 1495, 1503, 1506, 1510, 1515, 1523, 1528, 1540, 1604, 1653, 2965, 2978, 2982, 2992, 3038, 3044, 3047, 3062, 3087, 3095, 3111, 3116, 3124, 3126, 3134, 3136, 3168, 3190, 3218
Zero-point energy: 839 kJ/mol
Entropy at 298.15 K (vibrations below 60 cm^-1 counted as 60): 648.4 J/(mol K)
Rotational constants (GHz): 0.445, 0.171, 0.145

## CC#CC[C@@H](Br)[S@@](C)=O, C6H9BrOS

Vibrational wavenumbers, cm⁻¹: 9, 40, 65, 85, 146, 175, 194, 223, 250, 262, 319, 337, 374, 444, 461, 628, 681, 736, 810, 939, 952, 964, 1056, 1058, 1068, 1110, 1165, 1180, 1228, 1291, 1330, 1370, 1420, 1459, 1470, 1482, 1492, 1493, 2325, 3037, 3050, 3054, 3093, 3118, 3125, 3126, 3160, 3167
Zero-point energy: 359 kJ/mol
Entropy at 298.15 K (vibrations below 60 cm^-1 counted as 60): 460.6 J/(mol K)
Rotational constants (GHz): 1.213, 0.597, 0.439

## O=C(O)N1CNC[C@@H]1CO, C5H10N2O3

Vibrational wavenumbers, cm⁻¹: 44, 109, 134, 160, 224, 244, 301, 362, 428, 482, 536, 563, 640, 650, 691, 778, 784, 872, 929, 974, 995, 1020, 1087, 1122, 1129, 1141, 1152, 1185, 1234, 1262, 1279, 1288, 1327, 1353, 1375, 1396, 1412, 1481, 1482, 1498, 1501, 1508, 1538, 1772, 2989, 3037, 3047, 3056, 3071, 3140, 3143, 3518, 3687, 3812
Zero-point energy: 442 kJ/mol
Entropy at 298.15 K (vibrations below 60 cm^-1 counted as 60): 398.5 J/(mol K)
Rotational constants (GHz): 1.552, 1.452, 0.791